**Torsional energies (calculated, gas phase, the rest relaxed at each angle, atoms numbered as in the SMILES, hydrogens last, ±0.1 kcal/mol)**

**C#CCC(=O)N=C**

C3-C4-N6-C7 angle (degrees): energy (kcal/mol)
-120: 0.2
-60: 2.7
0: 6.8
60: 2.7
120: 0.2
180: 1.1

**C#C[C@@H](c1ccccc1)P(C)C**

C2-C3-C4-C5 angle (degrees): energy (kcal/mol)
-120: 1.9
-60: 3.3
0: 0.5
60: 1.9
120: 3.3
180: 0.5

**C=C[C@@H](C)Cl**

C1-C2-C3-C4 angle (degrees): energy (kcal/mol)
-120: 0.7
-60: 3.0
0: 0.5
60: 2.7
120: 0.0
180: 2.8

**CC(C)[C@@H]1C=COC1**

C1-C2-C4-C5 angle (degrees): energy (kcal/mol)
-120: 4.3
-60: 0.2
0: 7.0
60: 0.1
120: 5.8
180: 0.0

**COC=C=Cc1ccccc1**

C4-C5-C6-C7 angle (degrees): energy (kcal/mol)
-120: 3.3
-60: 3.3
0: 0.0
60: 3.3
120: 3.3
180: 0.0

**C=CC1CCCCC1**

C1-C2-C3-C4 angle (degrees): energy (kcal/mol)
-120: 0.0
-60: 2.1
0: 0.4
60: 2.1
120: 0.0
180: 2.2